Computed positions (Å), a relaxed molecule. Atoms in the order of the SMILES, hydrogens last

C1: at (0.783, -3.309, -2.023)
C2: at (0.622, -2.559, -0.743)
O3: at (0.631, -3.009, 0.366)
O4: at (0.455, -1.221, -1.010)
C5: at (0.323, -0.402, 0.066)
C6: at (0.125, 0.913, -0.045)
C7: at (0.026, 1.844, 1.093)
C8: at (-1.330, 2.384, 1.467)
C9: at (-0.641, 1.396, 2.363)
N10: at (0.048, 1.542, -1.366)
O11: at (0.610, 2.624, -1.479)
O12: at (-0.571, 0.974, -2.252)
H13: at (1.676, -2.957, -2.535)
H14: at (-0.067, -3.108, -2.671)
H15: at (0.863, -4.370, -1.814)
H16: at (0.417, -0.870, 1.033)
H17: at (0.851, 2.533, 1.189)
H18: at (-1.382, 3.415, 1.778)
H19: at (-2.176, 2.028, 0.898)
H20: at (-0.220, 1.753, 3.289)
H21: at (-1.044, 0.396, 2.400)

Bonds of each atom but hydrogen, with their lengths:
C1: C2 1.492, H13 1.088, H14 1.088, H15 1.084
C2: C1 1.492, O3 1.197, O4 1.375
O3: C2 1.197
O4: C2 1.375, C5 1.359
C5: O4 1.359, C6 1.334, H16 1.078
C6: C5 1.334, C7 1.474, N10 1.465
C7: C6 1.474, C8 1.507, C9 1.503, H17 1.079
C8: C7 1.507, C9 1.501, H18 1.078, H19 1.080
C9: C7 1.503, C8 1.501, H20 1.078, H21 1.079
N10: C6 1.465, O11 1.224, O12 1.221
O11: N10 1.224
O12: N10 1.221

Double bonds: C2=O3, C5=C6, N10=O11

SMILES: CC(=O)O/C=C(/C1CC1)[N+](=O)[O-]